Computed electron affinities of radicals (gas phase, 298.15 K, ±0.02 eV):

radical	anion	electron affinity (eV)
[CH2]S(=O)(=O)c1cccc(N(C)C)c1	[CH2-]S(=O)(=O)c1cccc(N(C)C)c1	2.266
O=C([CH]CO)NO	O=C([CH-]CO)NO	2.254
O=C(CCO)[N]O	O=C(CCO)[N-]O	2.818
[O]NC(=O)CCO	O=C(CCO)N[O-]	2.257
CC([CH]C#N)CC(=O)O	CC([CH-]C#N)CC(=O)O	1.986
CC([CH]C(=O)O)CC#N	CC([CH-]C(=O)O)CC#N	2.290
CC(CC#N)CC([O])=O	CC(CC#N)CC(=O)[O-]	3.845
C=NC[N]C(C)=O	C=NC[N-]C(C)=O	2.821
[CH2]C(=O)NCN=C	C=NCNC([CH2-])=O	1.733
[NH]Cc1nnco1	[NH-]Cc1nnco1	1.389
[CH2]C(=O)Oc1ccnc(-c2ccccc2)c1	[CH2-]C(=O)Oc1ccnc(-c2ccccc2)c1	2.541
[CH2]C(=O)N(C)CCF	[CH2-]C(=O)N(C)CCF	1.712
[CH2]S(=O)c1cncs1	[CH2-]S(=O)c1cncs1	2.379